# Computed reaction energies (isolated molecules, 298.15 K, machine-learned potential, ±3 kJ/mol)

reaction: type | heat of reaction (kJ/mol) | Gibbs energy of reaction (kJ/mol)
C#CCC#CCN + [H][H] ⇌ C#CCC=CCN: hydrogenation of the C#C bond to C=C | -176.1 | -136.5
C#CCC#CCN + ClCl ⇌ C#CCC#CC(N)Cl + Cl: chlorination of a saturated carbon | -130.3 | -126.9
CC=CCN(C)C + O ⇌ CCC(O)CN(C)C: addition of water to the C=C bond | -51.0 | -1.9
CC=CCN(C)C + ClCl ⇌ CC=CCN(C)CCl + Cl: chlorination of a saturated carbon | -147.2 | -144.8
O=C(CCO)CC1CC1 + [H][H] ⇌ CC(C)CC(=O)CCO: opening of the three-membered ring with hydrogen | -160.7 | -126.6
O=C(CCO)CC1CC1 + CN ⇌ CN=C(CCO)CC1CC1 + O: imine formation with methylamine | -3.4 | 2.5
NCC=CC(N)C=O + C=CC=C ⇌ NCC1CC=CCC1C(N)C=O: Diels-Alder reaction with 1,3-butadiene | -166.8 | -100.4
NCC=CC(N)C=O + NO ⇌ NCC=CC(N)C=NO + O: oxime formation | -51.4 | -45.8
N#Cc1ccccc1S + O[N+](=O)[O-] ⇌ N#Cc1cc([N+](=O)[O-])ccc1S + O: nitration of the aromatic ring with nitric acid | -117.7 | -111.8
N#Cc1ccccc1S + C ⇌ C#N + Cc1ccccc1S: exchange of groups with methane | 38.3 | 36.2
CCC1CCC1C=O + ClCl ⇌ O=CC1CCC1CCCl + Cl: chlorination of a saturated carbon | -121.5 | -118.1
CCC1CCC1C=O + [H][H] ⇌ CCC(C)C(C)C=O: opening of the four-membered ring with hydrogen | -138.1 | -106.0
Nc1ncc(S)cn1 + O[N+](=O)[O-] ⇌ Nc1ncc(S)c([N+](=O)[O-])n1 + O: nitration of the aromatic ring with nitric acid | -106.2 | -100.5
Nc1ncc(S)cn1 + ClCl ⇌ Nc1ncc(S)c(Cl)n1 + Cl: chlorination of the aromatic ring | -126.9 | -124.5
C#CN(C(=O)O)C(F)F + [H][H] ⇌ C=CN(C(=O)O)C(F)F: hydrogenation of the C#C bond to C=C | -209.1 | -170.5
C#CN(C(=O)O)C(F)F + ClCl ⇌ C#CN(C(=O)O)C(F)(F)Cl + Cl: chlorination of a saturated carbon | -89.7 | -84.8